Geometry and vibrations (computed, gas phase, Å, at the energy minimum):

C=C[C@H](CCl)O/C=C\C(C)(C)C, C10H17ClO:

29
C=C[C@H](CCl)O/C=C\C(C)(C)C
C -0.26 3.54 -2.09
C -0.19 2.99 -0.88
C -1.12 1.93 -0.40
C -1.87 2.33 0.86
Cl -2.98 3.68 0.52
O -0.41 0.75 -0.00
C 0.16 0.06 -1.03
C 0.70 -1.15 -0.87
C 0.75 -1.97 0.40
C 1.47 -3.29 0.10
C -0.66 -2.27 0.90
C 1.53 -1.22 1.49
H -1.02 3.23 -2.80
H 0.43 4.31 -2.41
H 0.58 3.29 -0.18
H -1.84 1.68 -1.19
H -1.18 2.65 1.63
H -2.47 1.50 1.22
H 0.18 0.57 -1.99
H 1.13 -1.58 -1.76
H 2.48 -3.11 -0.25
H 1.52 -3.90 1.00
H 0.93 -3.85 -0.66
H -0.62 -2.87 1.81
H -1.23 -2.82 0.15
H -1.20 -1.35 1.13
H 1.06 -0.27 1.73
H 2.55 -1.02 1.16
H 1.57 -1.82 2.40

Frequencies (harmonic, cm-1): 12, 33, 69, 72, 79, 116, 156, 226, 242, 255, 266, 282, 293, 323, 346, 371, 378, 399, 443, 508, 567, 670, 725, 729, 780, 817, 853, 924, 929, 949, 953, 957, 963, 964, 1013, 1034, 1057, 1068, 1103, 1124, 1158, 1232, 1248, 1249, 1277, 1286, 1309, 1314, 1346, 1370, 1395, 1398, 1419, 1442, 1468, 1484, 1493, 1494, 1495, 1507, 1511, 1527, 1696, 1707, 3024, 3027, 3031, 3036, 3094, 3098, 3101, 3102, 3107, 3124, 3127, 3144, 3158, 3162, 3162, 3185, 3241
Zero-point energy: 656.7 kJ/mol
Entropy at 298.15 K (vibrations below 60 cm^-1 counted as 60): 507.1 J/(mol K)
Rotational constants (GHz): 1.550, 0.341, 0.304

C#Cc1ccc(CC=C)cc1, C11H10:

21
C#Cc1ccc(CC=C)cc1
C -1.31 4.51 0.12
C -0.95 3.36 0.23
C -0.52 2.00 0.34
C 0.83 1.67 0.18
C 1.23 0.34 0.29
C 0.31 -0.67 0.56
C 0.75 -2.10 0.63
C 0.70 -2.83 -0.69
C 0.30 -2.31 -1.85
C -1.03 -0.33 0.72
C -1.45 0.99 0.61
H -1.64 5.52 0.04
H 1.55 2.44 -0.03
H 2.28 0.09 0.16
H 1.77 -2.16 1.02
H 0.12 -2.64 1.35
H 1.02 -3.86 -0.66
H -0.02 -1.28 -1.93
H 0.30 -2.90 -2.75
H -1.76 -1.10 0.92
H -2.49 1.25 0.74

Frequencies (harmonic, cm-1): 39, 63, 119, 142, 149, 270, 330, 392, 409, 424, 520, 527, 561, 587, 619, 652, 660, 708, 762, 825, 853, 862, 930, 940, 955, 972, 986, 1023, 1041, 1078, 1124, 1198, 1201, 1221, 1237, 1312, 1325, 1346, 1366, 1441, 1452, 1484, 1548, 1609, 1661, 1690, 2165, 3028, 3064, 3144, 3156, 3177, 3178, 3204, 3206, 3241, 3465
Zero-point energy: 446.4 kJ/mol
Entropy at 298.15 K (vibrations below 60 cm^-1 counted as 60): 416.6 J/(mol K)
Rotational constants (GHz): 3.132, 0.571, 0.560

OCC/C=N/CC(F)F, C5H9F2NO:

18
OCC/C=N/CC(F)F
O -0.82 -2.54 -0.22
C 0.49 -2.26 -0.67
C 1.31 -1.50 0.35
C 0.75 -0.15 0.68
N -0.38 0.24 0.25
C -0.81 1.57 0.63
C -0.99 2.40 -0.62
F 0.21 2.64 -1.20
F -1.53 3.60 -0.28
H -1.23 -1.68 -0.10
H 0.96 -3.22 -0.87
H 0.46 -1.70 -1.61
H 1.37 -2.07 1.28
H 2.33 -1.37 -0.00
H 1.36 0.50 1.33
H -0.10 2.09 1.28
H -1.77 1.51 1.13
H -1.64 1.93 -1.36

Frequencies (harmonic, cm-1): 38, 62, 84, 146, 174, 255, 282, 357, 380, 468, 490, 574, 576, 678, 818, 895, 920, 964, 992, 1088, 1096, 1112, 1122, 1139, 1160, 1225, 1260, 1263, 1334, 1389, 1398, 1404, 1411, 1443, 1450, 1460, 1489, 1512, 1727, 3017, 3019, 3023, 3035, 3071, 3101, 3107, 3120, 3770
Zero-point energy: 382.2 kJ/mol
Entropy at 298.15 K (vibrations below 60 cm^-1 counted as 60): 408.3 J/(mol K)
Rotational constants (GHz): 3.589, 0.671, 0.647